**Enthalpies of homolysis of CC(O)=[N+]=[N-], computed (gas phase, 298.15 K, some bonds left out, machine-learned potential, ±0.4 kcal/mol)**

bond: radicals formed, enthalpy of homolysis (kcal/mol)
- C-C: methyl radical ([CH3]) + [N-]=[N+]=[C]O, 75.6
- C-H: [CH2]C(O)=[N+]=[N-] + hydrogen atom ([H]), 65.8
- O-H: CC([O])=[N+]=[N-] + hydrogen atom ([H]), 48.5